Conformers of CO[C@@]1(Cl)CCCC[C@@H]1C(=O)OC/C(F)=N/O, computed (gas phase, atoms numbered as in the SMILES, hydrogens last, ±0.4 kJ/mol):

{"conformer": "1", "shape": "C1-O2-C3-Cl4 -67°; C8-C9-C10-O11 -39°; C9-C10-O12-C13 178°; C10-O12-C13-C14 -176°; O12-C13-C14-F15 64°; O2 on C3 equatorial; Cl4 on C3 axial; C10 on C9 equatorial", "delta_e_kj_per_mol": 0.0}
{"conformer": "2", "shape": "C1-O2-C3-Cl4 -68°; C8-C9-C10-O11 107°; C9-C10-O12-C13 -174°; C10-O12-C13-C14 93°; O12-C13-C14-F15 59°; O2 on C3 axial; Cl4 on C3 equatorial; C10 on C9 axial", "delta_e_kj_per_mol": 3.4}
{"conformer": "3", "shape": "C1-O2-C3-Cl4 -67°; C8-C9-C10-O11 -38°; C9-C10-O12-C13 179°; C10-O12-C13-C14 84°; O12-C13-C14-F15 52°; O2 on C3 equatorial; Cl4 on C3 axial; C10 on C9 equatorial", "delta_e_kj_per_mol": 3.7}
{"conformer": "4", "shape": "C1-O2-C3-Cl4 -66°; C8-C9-C10-O11 -97°; C9-C10-O12-C13 -176°; C10-O12-C13-C14 166°; O12-C13-C14-F15 -64°; O2 on C3 equatorial; Cl4 on C3 axial; C10 on C9 equatorial", "delta_e_kj_per_mol": 13.7}
{"conformer": "5", "shape": "C1-O2-C3-Cl4 174°; C8-C9-C10-O11 148°; C9-C10-O12-C13 -174°; C10-O12-C13-C14 92°; O12-C13-C14-F15 61°; O2 on C3 equatorial; Cl4 on C3 axial; C10 on C9 equatorial", "delta_e_kj_per_mol": 22.3}